Bond dissociation enthalpies (calculated, gas phase, 298.15 K, some bonds left out, machine-learned potential, ±0.02 eV)

**CS(=O)CBc1ccc([N+](=O)[O-])cc1**

bond	radicals formed	bond dissociation enthalpy (eV)
C-S	methyl radical, [CH3] + O=[S]CBc1ccc([N+](=O)[O-])cc1	2.317
C-S	C[S]=O + [CH2]Bc1ccc([N+](=O)[O-])cc1	2.013
C-B	[CH2]S(C)=O + [BH]c1ccc([N+](=O)[O-])cc1	4.544
C-B	[BH]CS(C)=O + O=[N+]([O-])c1cc[c]cc1	5.137
C-H	[CH2]S(=O)CBc1ccc([N+](=O)[O-])cc1 + hydrogen atom, [H]	4.404
C-H	CS(=O)[CH]Bc1ccc([N+](=O)[O-])cc1 + hydrogen atom, [H]	3.825
B-H	CS(=O)C[B]c1ccc([N+](=O)[O-])cc1 + hydrogen atom, [H]	4.540
C-H	CS(=O)CBc1[c]cc([N+](=O)[O-])cc1 + hydrogen atom, [H]	4.874
C-H	CS(=O)CBc1c[c]c([N+](=O)[O-])cc1 + hydrogen atom, [H]	5.000
C-N	CS(=O)CBc1cc[c]cc1 + O=[N+][O-]	3.107

**CSCBOC(F)(F)F**

bond	radicals formed	bond dissociation enthalpy (eV)
C-S	methyl radical, [CH3] + FC(F)(F)OBC[S]	3.243
C-S	C[S] + [CH2]BOC(F)(F)F	2.950
C-B	[CH2]SC + [BH]OC(F)(F)F	4.374
C-O	CSCB[O] + F[C](F)F	4.144
C-F	CSCBO[C](F)F + fluorine atom, [F]	5.558
C-H	[CH2]SCBOC(F)(F)F + hydrogen atom, [H]	4.122
C-H	CS[CH]BOC(F)(F)F + hydrogen atom, [H]	3.548
B-H	CSC[B]OC(F)(F)F + hydrogen atom, [H]	4.667

**CSCB[Si](C)(C)C**

bond	radicals formed	bond dissociation enthalpy (eV)
C-S	methyl radical, [CH3] + C[Si](C)(C)BC[S]	3.126
C-S	C[S] + [CH2]B[Si](C)(C)C	2.752
C-B	[CH2]SC + [BH][Si](C)(C)C	3.955
C-Si	CSCB[Si](C)C + methyl radical, [CH3]	3.321
C-H	CS[CH]B[Si](C)(C)C + hydrogen atom, [H]	3.222

**C[Si](C)(C)BC[Si](C)(C)C**

bond	radicals formed	bond dissociation enthalpy (eV)
C-Si	methyl radical, [CH3] + C[Si](C)BC[Si](C)(C)C	3.463
B-Si	C[Si](C)C + [BH]C[Si](C)(C)C	3.780
C-B	[BH][Si](C)(C)C + [CH2][Si](C)(C)C	4.499
C-Si	[CH2]B[Si](C)(C)C + C[Si](C)C	3.830
C-Si	C[Si](C)CB[Si](C)(C)C + methyl radical, [CH3]	3.942
C-H	[CH2][Si](C)(C)BC[Si](C)(C)C + hydrogen atom, [H]	4.328
B-H	C[Si](C)(C)[B]C[Si](C)(C)C + hydrogen atom, [H]	4.282
C-H	C[Si](C)(C)B[CH][Si](C)(C)C + hydrogen atom, [H]	4.070
C-H	[CH2][Si](C)(C)CB[Si](C)(C)C + hydrogen atom, [H]	4.403

**C[Si](C)(C)CBCO**

bond	radicals formed	bond dissociation enthalpy (eV)
C-Si	methyl radical, [CH3] + C[Si](C)CBCO	3.987
C-Si	C[Si](C)C + [CH2]BCO	3.897
C-B	[CH2][Si](C)(C)C + [BH]CO	4.686
C-B	[BH]C[Si](C)(C)C + [CH2]O	4.262
C-O	[CH2]BC[Si](C)(C)C + hydroxyl radical, [OH]	3.717
C-H	[CH2][Si](C)(C)CBCO + hydrogen atom, [H]	4.383
C-H	C[Si](C)(C)[CH]BCO + hydrogen atom, [H]	4.305
B-H	C[Si](C)(C)C[B]CO + hydrogen atom, [H]	4.530
C-H	C[Si](C)(C)CB[CH]O + hydrogen atom, [H]	3.431
O-H	C[Si](C)(C)CBC[O] + hydrogen atom, [H]	4.347

**Cc1ccc(BCP(C)C)cc1**

bond	radicals formed	bond dissociation enthalpy (eV)
C-C	methyl radical, [CH3] + CP(C)CBc1cc[c]cc1	4.481
C-B	Cc1cc[c]cc1 + [BH]CP(C)C	5.227
C-B	[BH]c1ccc(C)cc1 + [CH2]P(C)C	4.372
C-P	[CH2]Bc1ccc(C)cc1 + C[P]C	2.931
C-P	C[P]CBc1ccc(C)cc1 + methyl radical, [CH3]	3.110
C-H	[CH2]c1ccc(BCP(C)C)cc1 + hydrogen atom, [H]	3.845
C-H	Cc1[c]cc(BCP(C)C)cc1 + hydrogen atom, [H]	4.869
C-H	Cc1c[c]c(BCP(C)C)cc1 + hydrogen atom, [H]	4.818
B-H	Cc1ccc([B]CP(C)C)cc1 + hydrogen atom, [H]	4.554
C-H	Cc1ccc(B[CH]P(C)C)cc1 + hydrogen atom, [H]	3.680
C-H	[CH2]P(C)CBc1ccc(C)cc1 + hydrogen atom, [H]	4.160

**Cc1ccc(CBC(F)(F)F)cc1**

bond	radicals formed	bond dissociation enthalpy (eV)
C-C	methyl radical, [CH3] + FC(F)(F)BCc1cc[c]cc1	4.513
C-C	Cc1cc[c]cc1 + [CH2]BC(F)(F)F	4.173
C-B	[CH2]c1ccc(C)cc1 + [BH]C(F)(F)F	4.230
C-B	[BH]Cc1ccc(C)cc1 + F[C](F)F	4.619
C-F	Cc1ccc(CB[C](F)F)cc1 + fluorine atom, [F]	4.679
C-H	[CH2]c1ccc(CBC(F)(F)F)cc1 + hydrogen atom, [H]	3.854
C-H	Cc1[c]cc(CBC(F)(F)F)cc1 + hydrogen atom, [H]	4.893
C-H	Cc1c[c]c(CBC(F)(F)F)cc1 + hydrogen atom, [H]	4.894
C-H	Cc1ccc([CH]BC(F)(F)F)cc1 + hydrogen atom, [H]	3.454
B-H	Cc1ccc(C[B]C(F)(F)F)cc1 + hydrogen atom, [H]	4.629

**Cc1ccc(CBN(C)C)cc1**

bond	radicals formed	bond dissociation enthalpy (eV)
C-C	methyl radical, [CH3] + CN(C)BCc1cc[c]cc1	4.475
C-C	Cc1cc[c]cc1 + [CH2]BN(C)C	4.160
C-B	[CH2]c1ccc(C)cc1 + [BH]N(C)C	3.862
B-N	[BH]Cc1ccc(C)cc1 + C[N]C	5.615
C-N	C[N]BCc1ccc(C)cc1 + methyl radical, [CH3]	3.909
C-H	[CH2]c1ccc(CBN(C)C)cc1 + hydrogen atom, [H]	3.856
C-H	Cc1[c]cc(CBN(C)C)cc1 + hydrogen atom, [H]	4.860
C-H	Cc1c[c]c(CBN(C)C)cc1 + hydrogen atom, [H]	4.851
C-H	Cc1ccc([CH]BN(C)C)cc1 + hydrogen atom, [H]	3.583
B-H	Cc1ccc(C[B]N(C)C)cc1 + hydrogen atom, [H]	4.575
C-H	[CH2]N(C)BCc1ccc(C)cc1 + hydrogen atom, [H]	4.051